# Calculated tautomers (isolated molecules, 298.15 K, ±2 kJ/mol)

tautomer A: tautomer B | ΔH (A to B) (kJ/mol) | ΔG (A to B) (kJ/mol)
C#Cc1cccc(CCC(=C)O)c1: C#Cc1cccc(CCC(C)=O)c1 | -49 | -51
C#Cc1cccc(CC=C(C)O)c1: C#Cc1cccc(CCC(C)=O)c1 | -45 | -46
N#Cc1cccc2c1=NC(C=O)C=2: N#Cc1cccc2cc(C=O)[nH]c12 | -156 | -154
N#Cc1cccc2c1=NC(=CO)C=2: N#Cc1cccc2cc(C=O)[nH]c12 | -101 | -102
CC(Cc1ccccc1)=C(O)O: CC(Cc1ccccc1)C(=O)O | -104 | -103
C1=NC(Cc2cccc3nc[nH]c23)=CNC1=CC1CCCCC1: c1cc(Cc2cnc(CC3CCCCC3)cn2)c2nc[nH]c2c1 | -85 | -85
C1=NC(CC2CCCCC2)=CNC1=Cc1cccc2[nH]cnc12: c1cc(Cc2cnc(CC3CCCCC3)cn2)c2nc[nH]c2c1 | -51 | -53
C1=NC(Cc2cccc3[nH]cnc23)=CNC1=CC1CCCCC1: c1cc(Cc2cnc(CC3CCCCC3)cn2)c2nc[nH]c2c1 | -92 | -89